## Computed electron affinities of radicals (isolated molecules, 298.15 K, machine-learned potential, ±1.8 kJ/mol)

radical	anion	electron affinity (kJ/mol)
[NH]C(=O)CC(=O)Cl	[NH-]C(=O)CC(=O)Cl	332
NC(=O)[CH]C(=O)Cl	NC(=O)[CH-]C(=O)Cl	329
[NH]CCC=NCN	[NH-]CCC=NCN	118
[NH]CN=CCCN	[NH-]CN=CCCN	107
[NH]C(=O)c1cnccn1	[NH-]C(=O)c1cnccn1	310